Bonds broken and formed (calculated, gas phase, 298.15 K, bond dissociation enthalpies in kcal/mol, ±0.5 kcal/mol):

CC(C#N)CC(F)(F)F + N (ammonia) → CC(C#N)CN + FC(F)F (fluoroform); broken C-C in CC(C#N)CC(F)(F)F 99.8, N-H in N (ammonia) 107.2; formed C-N in CC(C#N)CN 87.9, C-H in FC(F)F (fluoroform) 106.6; ΔH 207.0 - 194.5 = 12.5 kcal/mol

CC(C#N)CC(N)=O + CCl (chloromethane) → CCC(C)C#N + NC(=O)Cl; broken C-C in CC(C#N)CC(N)=O 88.9, C-Cl in CCl (chloromethane) 83.6; formed C-C in CCC(C)C#N 91.6, C-Cl in NC(=O)Cl 84.4; ΔH 172.5 - 176.0 = -3.5 kcal/mol

CC(C#N)CC1CC1 + N (ammonia) → CC(C#N)CN + C1CC1 (cyclopropane); broken C-C in CC(C#N)CC1CC1 100.6, N-H in N (ammonia) 107.2; formed C-N in CC(C#N)CN 87.9, C-H in C1CC1 (cyclopropane) 108.7; ΔH 207.8 - 196.6 = 11.2 kcal/mol

CC(C#N)CN(C)C + CCl (chloromethane) → CCC(C#N)CN(C)C + Cl (hydrogen chloride); broken C-H in CC(C#N)CN(C)C 102.9, C-Cl in CCl (chloromethane) 83.6; formed C-C in CCC(C#N)CN(C)C 91.3, H-Cl in Cl (hydrogen chloride) 103.0; ΔH 186.5 - 194.3 = -7.8 kcal/mol

CC(C)C (isobutane) + OO (hydrogen peroxide) → CO (methanol) + CC(C)O (2-propanol); broken C-C in CC(C)C (isobutane) 88.2, O-O in OO (hydrogen peroxide) 50.1; formed C-O in CO (methanol) 91.8, C-O in CC(C)O (2-propanol) 95.4; ΔH 138.3 - 187.2 = -48.9 kcal/mol